Isomers of C11H15N5O3Si (computed, gas phase, 298.15 K, from a machine-learned potential, ±1.3 kJ/mol)

{"isomer": "C=CO/N=C(\\C#Cc1nnon1)[Si](C)(C)CNC(C)=O", "delta_h_relative_to_the_lowest_isomer_listed_kj_per_mol": 0}
{"isomer": "C=CO/N=C(/C#Cc1nnon1)[Si](C)(C)CNC(C)=O", "delta_h_relative_to_the_lowest_isomer_listed_kj_per_mol": 1}